Calculated positions (Å) and forces (eV/Å, ±0.009), distorted molecules. Atoms in the order of the SMILES, hydrogens last

C=CC/C=C\C(=O)OCN(C)C:

Energy above the relaxed shape: 1.778 eV

| atom | x (Å) | y (Å) | z (Å) | Fx (eV/Å) | Fy (eV/Å) | Fz (eV/Å) |
| --- | --- | --- | --- | --- | --- | --- |
| C1 | 2.347 | 1.881 | 4.298 | -3.351 | -4.554 | -3.046 |
| C2 | 1.872 | 1.251 | 3.094 | 1.802 | 1.950 | 6.567 |
| C3 | 2.179 | 1.663 | 1.783 | 2.323 | 0.246 | -2.964 |
| C4 | 0.973 | 2.146 | 1.088 | 0.220 | 3.154 | 0.606 |
| C5 | 0.104 | 1.510 | 0.353 | -1.337 | -2.247 | -0.963 |
| C6 | 0.229 | 0.015 | 0.068 | -3.227 | 4.747 | -1.886 |
| O7 | 1.022 | -0.679 | 0.565 | 1.761 | -2.829 | 0.885 |
| O8 | -0.731 | -0.269 | -0.896 | 2.636 | -2.342 | 1.115 |
| C9 | -0.554 | -1.791 | -1.240 | -2.523 | 0.912 | 2.059 |
| N10 | -1.550 | -2.078 | -2.169 | 1.625 | 0.895 | -4.168 |
| C11 | -2.918 | -1.786 | -1.901 | -0.674 | -4.149 | 2.470 |
| C12 | -1.233 | -1.375 | -3.482 | -0.878 | 0.531 | -0.614 |
| H13 | 3.031 | 2.616 | 4.263 | 2.056 | 2.664 | -0.271 |
| H14 | 2.100 | 1.480 | 5.283 | -0.073 | 0.043 | -0.484 |
| H15 | 1.304 | 0.384 | 3.199 | -1.126 | -1.168 | 0.210 |
| H16 | 2.593 | 0.802 | 1.209 | -0.187 | 0.526 | 0.435 |
| H17 | 2.963 | 2.454 | 1.783 | -0.589 | -0.371 | -0.009 |
| H18 | 0.798 | 3.244 | 1.238 | 0.007 | -1.030 | -0.098 |
| H19 | -0.795 | 1.960 | -0.067 | 0.413 | 0.145 | 0.110 |
| H20 | -0.813 | -2.300 | -0.280 | 0.451 | 0.356 | -0.676 |
| H21 | 0.462 | -2.026 | -1.531 | -0.070 | 0.340 | -0.323 |
| H22 | -3.105 | -0.772 | -1.730 | -0.638 | 1.568 | -0.036 |
| H23 | -3.590 | -2.338 | -2.610 | 0.720 | 1.105 | 0.165 |
| H24 | -3.110 | -2.395 | -0.947 | -0.168 | 1.219 | -0.811 |
| H25 | -1.473 | -0.218 | -3.486 | 0.634 | -2.110 | 0.419 |
| H26 | -1.920 | -1.785 | -4.290 | 0.936 | 0.251 | 1.020 |
| H27 | -0.177 | -1.542 | -3.784 | -0.745 | 0.148 | 0.288 |

C=C(C)[C@@H]1C=C1C(C)(C)C:

Energy above the relaxed shape: 1.827 eV

| atom | x (Å) | y (Å) | z (Å) | Fx (eV/Å) | Fy (eV/Å) | Fz (eV/Å) |
| --- | --- | --- | --- | --- | --- | --- |
| C1 | -0.276 | -0.888 | -3.253 | 0.011 | 0.004 | 0.022 |
| C2 | -0.351 | -1.141 | -1.942 | -0.014 | -0.014 | 0.003 |
| C3 | -1.581 | -1.725 | -1.315 | 0.041 | -0.002 | 0.020 |
| C4 | 0.811 | -0.864 | -1.054 | 0.006 | 0.009 | -0.034 |
| C5 | 1.004 | -1.604 | 0.252 | -0.030 | 0.023 | 0.044 |
| C6 | 0.634 | -0.369 | 0.364 | 0.205 | 0.287 | -0.107 |
| C7 | 0.330 | 0.843 | 1.168 | -2.471 | -0.608 | -0.066 |
| C8 | 0.369 | 0.494 | 2.653 | 0.179 | 0.292 | -0.077 |
| C9 | -1.052 | 1.375 | 0.782 | -1.311 | -0.818 | 0.187 |
| C10 | 1.089 | 2.006 | 0.761 | 7.710 | -2.762 | 2.114 |
| H11 | 0.625 | -0.479 | -3.690 | 0.003 | 0.006 | -0.005 |
| H12 | -1.108 | -1.087 | -3.914 | -0.005 | -0.004 | -0.007 |
| H13 | -1.347 | -2.668 | -0.817 | -0.010 | 0.011 | -0.008 |
| H14 | -1.987 | -1.061 | -0.552 | -0.005 | 0.006 | 0.008 |
| H15 | -2.348 | -1.905 | -2.064 | -0.020 | -0.004 | -0.022 |
| H16 | 1.698 | -0.543 | -1.599 | -0.010 | -0.010 | 0.027 |
| H17 | 1.298 | -2.537 | 0.697 | -0.007 | 0.014 | 0.003 |
| H18 | 0.158 | 1.379 | 3.255 | 0.002 | -0.011 | 0.012 |
| H19 | -0.375 | -0.267 | 2.890 | -0.003 | 0.021 | -0.084 |
| H20 | 1.350 | 0.113 | 2.935 | 0.055 | 0.024 | -0.024 |
| H21 | -1.251 | 2.307 | 1.312 | 0.015 | -0.042 | 0.015 |
| H22 | -1.832 | 0.660 | 1.046 | -0.232 | 0.036 | -0.041 |
| H23 | -1.106 | 1.566 | -0.289 | 0.013 | -0.030 | 0.027 |
| H24 | 1.386 | 2.133 | -0.222 | -0.492 | 0.520 | -2.097 |
| H25 | 2.383 | 1.551 | 1.116 | -2.766 | 1.226 | -0.863 |
| H26 | 1.179 | 2.818 | 1.394 | -0.863 | 1.826 | 0.951 |

CS(=O)(=O)CON=O:

Energy above the relaxed shape: 3.498 eV

| atom | x (Å) | y (Å) | z (Å) | Fx (eV/Å) | Fy (eV/Å) | Fz (eV/Å) |
| --- | --- | --- | --- | --- | --- | --- |
| C1 | 1.079 | 1.342 | -0.346 | 9.278 | -6.585 | -4.877 |
| S2 | 0.746 | -0.458 | -0.823 | -20.916 | 14.513 | 3.676 |
| O3 | -0.367 | -0.320 | -1.770 | 2.210 | -1.268 | -0.152 |
| O4 | 1.821 | -1.110 | -0.800 | 16.962 | -10.994 | -1.186 |
| C5 | -0.227 | -0.849 | 0.753 | 3.875 | 1.770 | 2.004 |
| O6 | -1.315 | -0.030 | 0.989 | 0.425 | 0.239 | -0.249 |
| N7 | -2.558 | -0.675 | 0.490 | 2.353 | -2.630 | -0.134 |
| O8 | -3.387 | 0.075 | 0.417 | -2.675 | 2.362 | -0.108 |
| H9 | 0.299 | 1.831 | -0.172 | -6.325 | 4.068 | 1.426 |
| H10 | 1.645 | 1.520 | -1.377 | -1.336 | 0.722 | 2.011 |
| H11 | 1.909 | 1.241 | 0.370 | -0.755 | 0.513 | 0.148 |
| H12 | 0.555 | -0.735 | 1.718 | -1.961 | -0.280 | -2.635 |
| H13 | -0.402 | -1.852 | 0.608 | -1.135 | -2.430 | 0.076 |

CC(=O)NCC(=O)O/N=C\C(C)(C)C:

Energy above the relaxed shape: 0.152 eV

| atom | x (Å) | y (Å) | z (Å) | Fx (eV/Å) | Fy (eV/Å) | Fz (eV/Å) |
| --- | --- | --- | --- | --- | --- | --- |
| C1 | 0.246 | -4.779 | 3.325 | -1.414 | -1.991 | -2.587 |
| C2 | -0.245 | -3.962 | 2.157 | -0.057 | -0.095 | -0.038 |
| O3 | -1.004 | -4.411 | 1.315 | 0.001 | 0.030 | -0.022 |
| N4 | 0.227 | -2.693 | 2.086 | 0.021 | -0.010 | 0.047 |
| C5 | -0.145 | -1.839 | 0.992 | -0.008 | 0.013 | 0.028 |
| C6 | 0.578 | -0.528 | 1.159 | 0.011 | -0.009 | 0.014 |
| O7 | 1.328 | -0.282 | 2.064 | -0.006 | 0.004 | -0.012 |
| O8 | 0.368 | 0.437 | 0.229 | 0.007 | 0.003 | 0.010 |
| N9 | -0.544 | 0.035 | -0.785 | -0.004 | -0.024 | 0.026 |
| C10 | -0.732 | 0.972 | -1.629 | -0.002 | 0.024 | -0.033 |
| C11 | -0.158 | 2.369 | -1.714 | -0.013 | 0.011 | 0.020 |
| C12 | -0.773 | 3.035 | -2.946 | 0.003 | 0.001 | 0.015 |
| C13 | -0.525 | 3.186 | -0.470 | 0.007 | 0.014 | -0.010 |
| C14 | 1.363 | 2.311 | -1.882 | 0.017 | 0.006 | -0.003 |
| H15 | 0.649 | -4.219 | 4.049 | 1.517 | 2.132 | 2.724 |
| H16 | -0.586 | -5.352 | 3.722 | -0.020 | -0.034 | -0.053 |
| H17 | 0.997 | -5.480 | 2.964 | -0.039 | -0.043 | -0.047 |
| H18 | 0.859 | -2.320 | 2.774 | -0.006 | 0.002 | -0.021 |
| H19 | 0.109 | -2.284 | 0.031 | 0.008 | -0.006 | -0.029 |
| H20 | -1.220 | -1.666 | 0.962 | -0.007 | 0.004 | -0.005 |
| H21 | -1.429 | 0.661 | -2.402 | -0.003 | -0.001 | -0.002 |
| H22 | -0.384 | 4.047 | -3.054 | -0.002 | -0.002 | 0.000 |
| H23 | -1.859 | 3.097 | -2.859 | 0.004 | 0.000 | -0.001 |
| H24 | -0.532 | 2.481 | -3.854 | 0.001 | -0.005 | -0.012 |
| H25 | -1.606 | 3.215 | -0.326 | 0.006 | -0.007 | -0.004 |
| H26 | -0.177 | 4.210 | -0.609 | -0.005 | -0.006 | 0.007 |
| H27 | -0.063 | 2.782 | 0.426 | -0.007 | -0.006 | -0.008 |
| H28 | 1.844 | 1.874 | -1.011 | -0.006 | 0.004 | -0.010 |
| H29 | 1.636 | 1.727 | -2.762 | 0.001 | 0.001 | 0.003 |
| H30 | 1.744 | 3.324 | -2.018 | -0.005 | -0.010 | 0.001 |

NC(=O)[C@@H]1NC(=O)[C@H]1Br:

Energy above the relaxed shape: 4.568 eV

| atom | x (Å) | y (Å) | z (Å) | Fx (eV/Å) | Fy (eV/Å) | Fz (eV/Å) |
| --- | --- | --- | --- | --- | --- | --- |
| N1 | -1.257 | -0.822 | 1.685 | -11.705 | -5.459 | -6.554 |
| C2 | -1.274 | -0.429 | 0.390 | 0.878 | -1.079 | 1.918 |
| O3 | -1.960 | -0.854 | -0.459 | -3.309 | -1.613 | -2.706 |
| C4 | -0.237 | 0.449 | 0.028 | 5.166 | 6.342 | 5.289 |
| N5 | 0.063 | 0.931 | -1.237 | -21.244 | 7.822 | -1.420 |
| C6 | 1.084 | 0.491 | -1.523 | 17.451 | -6.649 | -7.510 |
| O7 | 1.797 | 0.403 | -2.603 | -2.663 | 0.541 | 4.009 |
| C8 | 1.226 | -0.052 | -0.111 | 1.976 | -1.401 | 0.933 |
| Br9 | 2.776 | 0.645 | 0.882 | -1.071 | -0.305 | -0.235 |
| H10 | -0.615 | -0.621 | 2.196 | 9.452 | 3.033 | 7.750 |
| H11 | -1.919 | -1.657 | 1.951 | 2.017 | 2.539 | -0.803 |
| H12 | -0.142 | 1.431 | 0.856 | -0.687 | -2.604 | -2.022 |
| H13 | -0.849 | 1.197 | -1.867 | 3.352 | -0.456 | 1.194 |
| H14 | 1.264 | -1.120 | -0.107 | 0.386 | -0.713 | 0.156 |

CC/N=C/C(N)=O:

Energy above the relaxed shape: 8.531 eV

| atom | x (Å) | y (Å) | z (Å) | Fx (eV/Å) | Fy (eV/Å) | Fz (eV/Å) |
| --- | --- | --- | --- | --- | --- | --- |
| C1 | -2.055 | 1.094 | -0.463 | -2.808 | -4.320 | 3.180 |
| C2 | -0.694 | 1.528 | -0.534 | 2.645 | -12.037 | -5.702 |
| N3 | 0.121 | 0.232 | 0.176 | -10.948 | 8.651 | 7.865 |
| C4 | 1.013 | -0.315 | -0.234 | 9.581 | -7.060 | -11.244 |
| C5 | 1.816 | -1.544 | 0.315 | 7.994 | 3.049 | -24.490 |
| N6 | 1.635 | -1.694 | 1.397 | -0.177 | -6.951 | 20.270 |
| O7 | 2.920 | -2.117 | -0.614 | -5.840 | 2.572 | 4.969 |
| H8 | -2.643 | 1.807 | -0.952 | -1.437 | 0.858 | -0.595 |
| H9 | -2.370 | 1.054 | 0.826 | 0.642 | 0.044 | -4.026 |
| H10 | -2.256 | -0.048 | -0.939 | 0.527 | 3.297 | 1.360 |
| H11 | -0.241 | 1.271 | -1.573 | -0.655 | 1.920 | 1.386 |
| H12 | -0.570 | 2.278 | -0.008 | 2.263 | 7.325 | 4.374 |
| H13 | 1.135 | -0.236 | -1.454 | 1.035 | -0.041 | 2.198 |
| H14 | 2.227 | -2.467 | 1.907 | -1.746 | 2.028 | -0.845 |
| H15 | 0.909 | -1.185 | 1.823 | -1.078 | 0.665 | 1.299 |